Calculated isomers of C2ClF3N4 (gas phase, 298.15 K, ±0.5 kcal/mol)

isomer: enthalpy above the lowest of these (kcal/mol)
FC(F)(F)n1nnc(Cl)n1: 0.0
FC(F)(F)n1nnnc1Cl: 2.8